## Calculated conformers (isolated molecules, atoms numbered as in the SMILES, hydrogens last, ±0.4 kJ/mol)

### N#C/C(O)=C/C(=O)CCCl

conformer	shape	relative energy (kJ/mol)
1	C2-C3-O4-H11 180°; C3-C5-C6-O7 0°; C5-C6-C8-C9 180°; C6-C8-C9-Cl10 -180°; hydrogen bond O4-H···O7 1.69 Å	0.0
2	C2-C3-O4-H11 180°; C3-C5-C6-O7 0°; C5-C6-C8-C9 -153°; C6-C8-C9-Cl10 70°; hydrogen bond O4-H···O7 1.67 Å	0.5
3	C2-C3-O4-H11 179°; C3-C5-C6-O7 2°; C5-C6-C8-C9 55°; C6-C8-C9-Cl10 58°; hydrogen bond O4-H···O7 1.67 Å	5.3

### N#C/C(O)=C\C(=O)CCCl

conformer	shape	relative energy (kJ/mol)
1	C2-C3-O4-H11 0°; C3-C5-C6-O7 1°; C5-C6-C8-C9 180°; C6-C8-C9-Cl10 -180°	0.0
2	C2-C3-O4-H11 0°; C3-C5-C6-O7 -180°; C5-C6-C8-C9 180°; C6-C8-C9-Cl10 180°	3.1
3	C2-C3-O4-H11 -1°; C3-C5-C6-O7 -1°; C5-C6-C8-C9 -123°; C6-C8-C9-Cl10 67°	3.5
4	C2-C3-O4-H11 -180°; C3-C5-C6-O7 1°; C5-C6-C8-C9 -179°; C6-C8-C9-Cl10 -179°	6.5

### C[C@H](O)CO

conformer	shape	relative energy (kJ/mol)
1	C1-C2-O3-H10 -170°; C1-C2-C4-O5 178°; C2-C4-O5-H13 -168°; hydrogen bond O3-H···O5 2.25 Å	0.0
2	C1-C2-O3-H10 68°; C1-C2-C4-O5 -180°; C2-C4-O5-H13 -50°	0.7
3	C1-C2-O3-H10 46°; C1-C2-C4-O5 61°; C2-C4-O5-H13 53°	2.2
4	C1-C2-O3-H10 -73°; C1-C2-C4-O5 64°; C2-C4-O5-H13 166°	4.1
5	C1-C2-O3-H10 -41°; C1-C2-C4-O5 65°; C2-C4-O5-H13 78°	6.4

### Cc1ccc(C[C@H](F)[SiH3])cc1

conformer	shape	relative energy (kJ/mol)
1	C4-C5-C6-C7 -102°; C5-C6-C7-F8 -178°	0.0
2	C4-C5-C6-C7 104°; C5-C6-C7-F8 72°	0.7
3	C4-C5-C6-C7 -96°; C5-C6-C7-F8 -64°	2.3

### CC(=O)NC(=O)/C=C/[C@H](O)CN

conformer	shape	relative energy (kJ/mol)
1	C1-C2-N4-C5 0°; C2-N4-C5-O6 1°; N4-C5-C7-C8 -177°; C7-C8-C9-O10 -132°; C8-C9-O10-H20 -156°; hydrogen bond O10-H···N12 2.12 Å	0.0
2	C1-C2-N4-C5 -3°; C2-N4-C5-O6 -3°; N4-C5-C7-C8 -27°; C7-C8-C9-O10 -137°; C8-C9-O10-H20 -157°; hydrogen bond O10-H···N12 2.12 Å	2.8
3	C1-C2-N4-C5 -179°; C2-N4-C5-O6 -175°; N4-C5-C7-C8 -177°; C7-C8-C9-O10 6°; C8-C9-O10-H20 -160°; hydrogen bond O10-H···N12 2.16 Å	3.1
4	C1-C2-N4-C5 -3°; C2-N4-C5-O6 -4°; N4-C5-C7-C8 -28°; C7-C8-C9-O10 -132°; C8-C9-O10-H20 -86°; hydrogen bond O10-H···N12 2.18 Å	6.7
5	C1-C2-N4-C5 -1°; C2-N4-C5-O6 -1°; N4-C5-C7-C8 179°; C7-C8-C9-O10 -127°; C8-C9-O10-H20 59°	7.3

### C(=C\c1nnc[nH]1)/c1conn1

conformer	shape	relative energy (kJ/mol)
1	C1-C2-C3-N4 0°; C2-C1-C8-C9 180°	0.0
2	C1-C2-C3-N4 -180°; C2-C1-C8-C9 180°	6.0
3	C1-C2-C3-N4 180°; C2-C1-C8-C9 0°	6.5
4	C1-C2-C3-N4 0°; C2-C1-C8-C9 1°	11.7